Conformers, calculated (isolated molecules, atoms numbered as in the SMILES, hydrogens last, machine-learned potential, ±0.4 kJ/mol)

C[C@]1(CCO)NC[C@H]2SCC[C@H]2O1

conformer	shape	energy above the lowest (kJ/mol)
1	C1-C2-C3-C4 -60°; C2-C3-C4-O5 -66°; C3-C4-O5-H21 40°; hydrogen bond O5-H···N6 1.98 Å	0.0
2	C1-C2-C3-C4 71°; C2-C3-C4-O5 74°; C3-C4-O5-H21 -49°; hydrogen bond O5-H···O13 1.94 Å	5.1
3	C1-C2-C3-C4 -167°; C2-C3-C4-O5 74°; C3-C4-O5-H21 -39°; hydrogen bond O5-H···N6 2.03 Å	8.3
4	C1-C2-C3-C4 -61°; C2-C3-C4-O5 -67°; C3-C4-O5-H21 39°; hydrogen bond O5-H···N6 1.98 Å	9.6
5	C1-C2-C3-C4 166°; C2-C3-C4-O5 -80°; C3-C4-O5-H21 53°; C1 on C2 axial; C3 on C2 equatorial; S9 on C8 axial; C11 on C12 equatorial; hydrogen bond O5-H···O13 1.99 Å	10.7

C[C@]1(CCO)NC[C@@H]2SCC[C@H]2O1

conformer	shape	energy above the lowest (kJ/mol)
1	C1-C2-C3-C4 172°; C2-C3-C4-O5 -73°; C3-C4-O5-H21 44°; C1 on C2 axial; C3 on C2 equatorial; S9 on C8 equatorial; C11 on C12 equatorial; hydrogen bond O5-H···O13 1.94 Å	0.0
2	C1-C2-C3-C4 168°; C2-C3-C4-O5 69°; C3-C4-O5-H21 -176°; C1 on C2 axial; C3 on C2 equatorial; S9 on C8 equatorial; C11 on C12 equatorial; hydrogen bond N6-H···O5 2.06 Å	2.7
3	C1-C2-C3-C4 175°; C2-C3-C4-O5 71°; C3-C4-O5-H21 66°; C1 on C2 axial; C3 on C2 equatorial; S9 on C8 equatorial; C11 on C12 equatorial; hydrogen bond N6-H···O5 2.08 Å	2.7
4	C1-C2-C3-C4 176°; C2-C3-C4-O5 70°; C3-C4-O5-H21 -50°; C1 on C2 axial; C3 on C2 equatorial; S9 on C8 equatorial; C11 on C12 equatorial; hydrogen bond O5-H···N6 2.02 Å	7.3

C[C@]1(CCO)NC[C@@H]2SCC[C@@H]2O1

conformer	shape	energy above the lowest (kJ/mol)
1	C1-C2-C3-C4 56°; C2-C3-C4-O5 64°; C3-C4-O5-H21 -43°; hydrogen bond O5-H···O13 1.98 Å	0.0
2	C1-C2-C3-C4 57°; C2-C3-C4-O5 65°; C3-C4-O5-H21 -47°; hydrogen bond O5-H···O13 1.98 Å	0.7
3	C1-C2-C3-C4 -69°; C2-C3-C4-O5 -71°; C3-C4-O5-H21 45°; hydrogen bond O5-H···N6 1.96 Å	3.4
4	C1-C2-C3-C4 55°; C2-C3-C4-O5 60°; C3-C4-O5-H21 -48°; hydrogen bond O5-H···O13 2.03 Å	10.1
5	C1-C2-C3-C4 -49°; C2-C3-C4-O5 -54°; C3-C4-O5-H21 -177°; hydrogen bond N6-H···O5 2.26 Å	10.3

N#CCC[C@H]([SiH3])CO

conformer	shape	energy above the lowest (kJ/mol)
1	C2-C3-C4-C5 51°; C3-C4-C5-Si6 -174°; C4-C5-C7-O8 -64°; C5-C7-O8-H19 -60°	0.0
2	C2-C3-C4-C5 61°; C3-C4-C5-Si6 -155°; C4-C5-C7-O8 -59°; C5-C7-O8-H19 -176°	3.2
3	C2-C3-C4-C5 179°; C3-C4-C5-Si6 -157°; C4-C5-C7-O8 -63°; C5-C7-O8-H19 -179°	4.6
4	C2-C3-C4-C5 -79°; C3-C4-C5-Si6 180°; C4-C5-C7-O8 -77°; C5-C7-O8-H19 133°	5.0
5	C2-C3-C4-C5 -179°; C3-C4-C5-Si6 -73°; C4-C5-C7-O8 -63°; C5-C7-O8-H19 176°	6.5